**Tautomeric equilibria (computed, gas phase, 298.15 K, ±2 to 4 kJ/mol)**

tautomer A,tautomer B,ΔH (A to B) (kJ/mol),ΔG (A to B) (kJ/mol)
NCCc1ccc2c(CCc3nnn[nH]3)cc3ccccc3c2c1,NCCc1ccc2c(CCc3nn[nH]n3)cc3ccccc3c2c1,0.0,-0.9
NCCc1n[nH]cc1Nc1nc[nH]n1,NCCc1[nH]ncc1Nc1nnc[nH]1,27.8,29.7
NCCc1n[nH]cc1Nc1nc[nH]n1,NCCc1n[nH]cc1Nc1ncn[nH]1,0.7,0.4
NCCc1n[nH]cc1Nc1nc[nH]n1,NCCc1[nH]ncc1Nc1nc[nH]n1,11.9,10.9
NCCc1n[nH]cc1Nc1nc[nH]n1,NCCc1[nH]ncc1N=c1[nH]cn[nH]1,40.4,41.6
NCCc1nnoc1C(N)=O,N=C(O)c1onnc1CCN,54.1,57.5
NCN(C(=O)c1nc[nH]n1)c1ccc(NO)c(NO)c1,NCN(C(=O)c1nnc[nH]1)c1ccc(NO)c(NO)c1,6.7,8.4
NCN(C(=O)c1nc[nH]n1)c1ccc(NO)c(NO)c1,NCN(C(=O)C1N=CN=N1)c1ccc(NO)c(NO)c1,138.2,138.3
NCN(C(=O)c1nc[nH]n1)c1ccc(NO)c(NO)c1,NCN(C(=O)c1ncn[nH]1)c1ccc(NO)c(NO)c1,-11.6,-9.3
NCN(C(=O)c1nc[nH]n1)c1ccc(NO)c(NO)c1,NCN(C(O)=C1N=CN=N1)c1ccc(NO)c(NO)c1,67.9,72.3